Calculated geometry (gas phase, Å, at the energy minimum)

20
C8H4F3N3O2
C -0.929 -1.967 2.013
H -1.017 -0.708 -2.977
F -1.282 -2.754 3.023
H 0.568 0.362 -4.946
N -0.250 1.541 2.889
C -0.134 -0.102 -2.881
H 0.479 1.910 0.365
N -0.630 1.068 3.983
C -0.697 -0.564 2.505
F 0.174 -2.464 1.467
H 2.349 1.548 -1.460
N 0.021 0.014 -0.381
F -1.899 -1.999 1.106
C 0.467 0.349 -1.661
C -0.264 0.577 1.901
C 0.626 0.409 -3.876
C 1.561 1.080 -2.021
O 1.671 1.121 -3.372
C 0.124 0.893 0.537
O -0.938 -0.315 3.786

Structure: FC(F)(F)c1onnc1/C=N/c1ccoc1

27
C12H7F3N4S
N -1.337 1.612 0.272
C 0.886 2.573 -0.461
C 2.150 1.022 -1.852
H 3.044 0.822 -2.425
C 2.013 2.260 -1.204
F -1.553 3.787 0.815
C 0.533 -3.871 1.132
C -0.040 -2.727 0.623
C -1.151 -0.417 -0.666
C -0.905 -2.706 -0.557
H 0.789 3.529 0.030
C -1.947 0.365 0.111
N 1.340 -2.456 2.627
N -1.439 -1.707 -1.144
H 2.805 2.990 -1.287
S 0.445 -1.449 1.633
H 1.264 -0.896 -2.258
H 0.423 -4.864 0.725
H -1.119 -3.688 -0.971
C 0.021 0.350 -1.009
N 1.294 -3.688 2.242
C -0.108 1.600 -0.381
H -2.908 0.162 0.544
F -2.979 2.363 1.594
C -1.708 2.542 1.258
C 1.161 0.059 -1.763
F -0.976 2.435 2.371

Structure: FC(F)(F)n1cc(/N=C\c2cnns2)c2ccccc21